Bond strengths of CC(=O)CNC(=O)CCO (computed, gas phase, 298.15 K, from a machine-learned potential, ±0.02 eV)

bond: radicals formed, bond dissociation enthalpy (eV)
C-C: [CH3] + O=[C]CNC(=O)CCO, 3.802
C-C: C[C]=O + [CH2]NC(=O)CCO, 3.436
C-N: [CH2]C(C)=O + [NH]C(=O)CCO, 4.049
C-N: CC(=O)C[NH] + O=[C]CCO, 4.335
C-C: CC(=O)CN[C]=O + [CH2]CO, 3.991
C-C: [CH2]C(=O)NCC(C)=O + [CH2]O, 3.749
C-O: [CH2]CC(=O)NCC(C)=O + [OH], 4.227
C-H: [CH2]C(=O)CNC(=O)CCO + [H], 4.191
C-H: CC(=O)[CH]NC(=O)CCO + [H], 3.570
N-H: CC(=O)C[N]C(=O)CCO + [H], 4.803
C-H: CC(=O)CNC(=O)[CH]CO + [H], 4.182
C-H: CC(=O)CNC(=O)C[CH]O + [H], 4.085
O-H: CC(=O)CNC(=O)CC[O] + [H], 4.698